Bond lengths and angles of C=C/C=C(\C(=O)B(O)O)c1ccco1 (computed, isolated molecules, atoms numbered as in the SMILES, hydrogens last)

bond: length (Å)
C1=C2: 1.341
C2-C3: 1.447
C3=C4: 1.354
C4-C5: 1.491
C5=O6: 1.227
C5-B7: 1.613
B7-O8: 1.352
B7-O9: 1.352
C4-C10: 1.453
C10:C11: 1.362
C11:C12: 1.428
C12:C13: 1.356
C13:O14: 1.357
O14:C10: 1.367

angle: value (degrees)
C1-C2-C3: 121.5
C2-C3-C4: 126.8
C3-C4-C5: 122.8
C3-C4-C10: 121.0
C5-C4-C10: 116.1
C4-C5-O6: 121.6
C4-C5-B7: 122.3
O6-C5-B7: 116.1
C5-B7-O8: 116.6
C5-B7-O9: 121.1
O8-B7-O9: 122.2
C4-C10-C11: 134.5
C4-C10-O14: 115.7
C11-C10-O14: 109.8